# Geometry, calculated (gas phase, Å, at the energy minimum)

## CO/C(CNC(C)=O)=N\CS, C6H12N2O2S

23
CO/C(CNC(C)=O)=N\CS
H 2.69 -1.06 1.68
C -0.92 1.18 -3.59
H -0.84 -1.80 3.39
C -0.98 -1.43 2.38
O -2.55 0.18 -2.15
N 1.53 0.11 0.36
C 2.68 -0.08 1.22
N -0.48 0.48 -1.31
H -1.25 -2.25 1.72
H 0.48 0.76 -1.42
H -1.58 2.00 -3.86
H -1.55 0.49 0.49
H 0.11 1.55 -3.53
H 3.58 0.04 0.62
C -1.40 0.57 -2.30
H 1.83 0.72 3.27
C -0.83 -0.13 -0.06
H -1.31 -1.09 -0.23
H -0.98 0.43 -4.37
C 0.41 -0.30 0.78
O 0.28 -0.86 2.00
H -1.77 -0.68 2.38
S 2.84 1.18 2.52

Rotational constants (GHz): 1.531, 0.445, 0.364

## CO/C(CNC(C)=O)=N/C[SiH3], C6H14N2O2Si

25
CO/C(CNC(C)=O)=N/C[SiH3]
C 0.16 2.35 2.31
H 1.34 -3.17 -1.81
H -1.96 -0.01 -0.84
O 1.13 -2.29 0.05
C 1.93 -2.63 -1.07
H 0.90 -0.07 2.08
H 1.03 2.01 2.86
H -0.49 2.93 2.97
H 2.73 -3.26 -0.68
H 0.49 3.01 1.50
H 0.42 1.94 -0.92
C -1.24 -0.14 -1.65
N -0.17 -1.09 -1.39
C 0.07 -1.48 -0.21
H -1.51 2.56 -2.23
H -1.68 -0.91 0.91
H -1.78 -0.47 -2.54
O -1.74 1.41 1.21
C -0.64 1.23 1.70
N -0.04 0.01 1.73
H -0.56 -2.01 1.74
H 2.33 -1.74 -1.54
Si -0.46 1.54 -2.03
C -0.63 -1.15 1.09
H 0.35 1.44 -3.26

Rotational constants (GHz): 1.066, 0.731, 0.519

## CO/C(CNC(C)=O)=N\C[SiH3], C6H14N2O2Si

25
CO/C(CNC(C)=O)=N\C[SiH3]
H 1.79 -0.72 -0.90
H 0.27 -0.78 1.47
C 0.75 -0.75 -0.56
H 0.48 -4.02 2.35
H 2.06 -3.35 2.74
H 0.56 1.54 -3.62
N 0.68 -1.35 0.74
H -0.63 2.90 1.55
C 1.19 -2.58 0.96
H -3.27 3.70 0.31
O 1.71 -3.23 0.06
H 0.18 -0.12 -3.14
H -2.97 1.69 -0.97
H 0.21 -1.36 -1.29
H 0.59 -2.39 3.04
O 0.14 1.35 -1.67
H 1.76 0.58 -2.73
C -0.82 2.45 0.57
C 0.70 0.79 -2.85
H -3.29 1.56 1.41
N -0.26 1.11 0.57
C 0.18 0.63 -0.51
Si -2.68 2.35 0.32
C 1.06 -3.10 2.37
H -0.38 3.10 -0.19

Rotational constants (GHz): 1.348, 0.465, 0.369

## CO/C(CNC(C)=O)=N/Cc1ccncc1, C11H15N3O2

31
CO/C(CNC(C)=O)=N/Cc1ccncc1
H -1.42 -3.51 -3.37
C 0.35 2.73 -1.26
H -0.13 -2.35 1.39
C 1.44 -0.42 1.65
H -0.49 0.86 -1.93
H 0.23 4.01 1.71
H -1.49 -1.73 -3.17
H 0.76 2.99 -2.22
C -0.72 -1.95 -0.64
N -1.57 -1.00 -0.67
O -0.65 -2.85 -1.63
H 0.82 -3.18 0.15
H 1.81 -0.90 -0.30
H 3.47 0.23 1.65
N 1.29 -1.17 0.52
N 0.56 3.61 -0.27
H 2.32 1.36 2.37
C 0.33 -2.24 0.41
C -1.61 -0.07 0.43
C 2.48 0.66 1.56
C -1.61 -2.69 -2.68
H -2.62 -2.75 -2.28
C 0.05 3.29 0.92
H -1.23 -0.48 1.37
H -1.02 1.93 2.18
C -0.66 2.13 1.18
C -0.35 1.53 -1.10
H 2.42 1.19 0.60
C -0.86 1.21 0.15
H -2.66 0.19 0.60
O 0.79 -0.64 2.66

Rotational constants (GHz): 0.765, 0.423, 0.328